Calculated positions (Å), relaxed positions (Å), forces (eV/Å, ±0.009) and work on the way back, half of force times distance (eV), distorted molecules. Atoms in the order of the SMILES, hydrogens last

## O=C(O)CO[SiH2]OC(F)(F)F

16
positions, relaxed positions, forces, work
O -1.997 -0.072 -1.299 -1.997 -0.072 -1.299 -0.007 -0.011 0.053 0.000
C -1.566 -1.196 -1.246 -1.566 -1.196 -1.246 -0.022 0.009 -0.015 0.000
O -1.963 -2.193 -2.038 -1.963 -2.193 -2.038 0.019 0.001 0.009 0.000
C -0.488 -1.609 -0.277 -0.488 -1.609 -0.277 -0.033 -0.102 -0.095 0.000
O -0.267 -0.610 0.665 -0.267 -0.610 0.665 0.055 0.232 -0.072 0.000
Si -0.269 1.002 0.382 -0.269 1.002 0.382 1.176 0.613 -2.625 0.000
O 0.802 1.604 1.518 0.802 1.604 1.518 -0.204 -0.042 -0.186 0.000
C 2.125 1.571 1.454 2.125 1.571 1.454 0.268 -0.008 -0.109 0.000
F 2.649 1.485 2.670 2.649 1.485 2.670 -0.044 0.002 0.004 0.000
F 2.620 2.672 0.880 2.620 2.672 0.880 -0.044 -0.035 0.038 0.000
F 2.581 0.527 0.741 2.581 0.527 0.741 -0.033 0.033 0.056 0.000
H -2.624 -1.836 -2.645 -2.624 -1.836 -2.645 0.005 0.005 0.004 0.000
H -0.790 -2.525 0.228 -0.790 -2.525 0.228 0.002 0.018 0.015 0.000
H 0.416 -1.829 -0.854 0.416 -1.829 -0.854 0.006 0.020 0.009 0.000
H -1.501 1.677 0.767 -1.501 1.677 0.767 0.036 0.012 -0.098 0.000
H 0.432 1.433 -1.337 0.270 1.334 -0.940 -1.180 -0.747 3.013 0.731

Sum of the work: 0.731 eV. Energy above the relaxed shape: 1.009 eV

## Cc1ccc([C@@H](Br)CC(C)C)cc1

30
positions, relaxed positions, forces, work
C -0.640 3.063 3.196 -0.640 3.063 3.196 -0.010 0.004 0.003 0.000
C -0.258 2.352 1.929 -0.258 2.352 1.929 0.004 -0.008 -0.009 0.000
C -1.064 2.421 0.796 -1.064 2.421 0.796 0.033 -0.020 0.002 0.000
C -0.723 1.733 -0.365 -0.723 1.733 -0.365 -0.012 0.014 0.022 0.000
C 0.431 0.959 -0.422 0.431 0.959 -0.422 0.008 0.015 0.003 0.000
C 0.759 0.197 -1.667 0.759 0.197 -1.667 0.100 0.031 -0.016 0.000
Br 2.333 1.008 -2.545 2.333 1.008 -2.545 0.006 0.016 -0.015 0.000
C 1.046 -1.281 -1.453 1.046 -1.281 -1.453 -0.320 0.172 0.733 0.000
C -0.126 -2.005 -0.722 -0.110 -2.042 -0.800 1.083 -2.505 -5.264 0.260
C -1.384 -1.973 -1.633 -1.384 -1.973 -1.633 0.113 0.265 0.761 0.000
C 0.307 -3.490 -0.575 0.307 -3.490 -0.575 -0.253 0.585 0.600 0.000
C 1.248 0.897 0.708 1.248 0.897 0.708 0.020 -0.018 -0.002 0.000
C 0.906 1.583 1.864 0.906 1.583 1.864 -0.020 0.006 -0.001 0.000
H 0.241 3.336 3.773 0.241 3.336 3.773 -0.001 0.003 0.000 0.000
H -1.262 2.423 3.825 -1.262 2.423 3.825 0.005 0.005 0.001 0.000
H -1.206 3.968 2.984 -1.206 3.968 2.984 0.004 -0.006 -0.001 0.000
H -1.964 3.020 0.818 -1.964 3.020 0.818 -0.020 0.012 -0.001 0.000
H -1.361 1.806 -1.237 -1.361 1.806 -1.237 -0.005 -0.009 -0.012 0.000
H -0.027 0.339 -2.402 -0.027 0.339 -2.402 -0.017 -0.001 -0.012 0.000
H 1.276 -1.734 -2.421 1.276 -1.734 -2.421 -0.216 -0.126 0.134 0.000
H 1.941 -1.383 -0.838 1.941 -1.383 -0.838 0.067 0.049 -0.040 0.000
H -0.309 -1.585 0.174 -0.309 -1.585 0.174 -0.623 1.418 3.043 0.000
H -2.169 -2.584 -1.187 -2.169 -2.584 -1.187 -0.073 0.011 -0.041 0.000
H -1.202 -2.348 -2.643 -1.202 -2.348 -2.643 0.238 0.001 0.187 0.000
H -1.766 -0.956 -1.713 -1.766 -0.956 -1.713 -0.112 0.006 -0.059 0.000
H 1.207 -3.552 0.035 1.207 -3.552 0.035 0.043 -0.102 0.032 0.000
H -0.483 -4.050 -0.074 -0.483 -4.050 -0.074 0.043 -0.089 0.010 0.000
H 0.513 -3.980 -1.528 0.513 -3.980 -1.528 -0.076 0.261 -0.057 0.000
H 2.165 0.323 0.678 2.165 0.323 0.678 -0.012 0.009 -0.002 0.000
H 1.554 1.527 2.729 1.554 1.527 2.729 0.005 0.000 0.000 0.000

Sum of the work: 0.260 eV. Energy above the relaxed shape: 0.244 eV

## C=C[C@@H](O)N/C=C/P(C)C

24
positions, relaxed positions, forces, work
C 3.928 -1.236 1.767 3.928 -1.236 1.767 0.015 0.039 -0.022 0.000
C 3.304 -0.268 1.101 3.304 -0.268 1.101 -0.002 -0.010 0.015 0.000
C 1.878 -0.344 0.651 1.878 -0.344 0.651 0.013 0.001 -0.017 0.000
O 1.346 -1.603 1.012 1.346 -1.603 1.012 0.010 -0.007 0.011 0.000
N 1.147 0.762 1.213 1.147 0.762 1.213 0.016 0.006 0.023 0.000
C -0.159 0.992 0.832 -0.159 0.992 0.832 0.012 -0.001 0.006 0.000
C -0.807 0.463 -0.223 -0.807 0.463 -0.223 0.027 0.039 -0.033 0.000
P -2.494 0.980 -0.584 -2.494 0.980 -0.584 -0.080 -0.284 0.339 0.000
C -3.301 -0.701 -0.712 -3.295 -0.663 -0.790 0.200 2.094 -5.003 0.236
C -2.329 1.414 -2.364 -2.329 1.414 -2.364 -0.114 -0.265 -0.013 0.000
H 4.958 -1.120 2.069 4.958 -1.120 2.069 -0.011 -0.005 0.000 0.000
H 3.420 -2.156 2.011 3.420 -2.156 2.011 -0.007 -0.021 0.011 0.000
H 3.810 0.655 0.850 3.810 0.655 0.850 0.002 -0.004 0.000 0.000
H 1.838 -0.225 -0.436 1.838 -0.225 -0.436 -0.003 -0.002 -0.002 0.000
H 0.413 -1.593 0.780 0.413 -1.593 0.780 -0.020 -0.001 -0.007 0.000
H 1.346 0.940 2.183 1.346 0.940 2.183 0.002 -0.001 -0.001 0.000
H -0.679 1.701 1.464 -0.679 1.701 1.464 0.002 0.009 0.000 0.000
H -0.314 -0.248 -0.884 -0.314 -0.248 -0.884 -0.009 0.009 0.017 0.000
H -3.376 -1.151 0.181 -3.376 -1.151 0.181 -0.291 -1.624 3.140 0.000
H -4.300 -0.530 -1.188 -4.300 -0.530 -1.188 0.620 -0.249 0.646 0.000
H -2.730 -1.306 -1.467 -2.730 -1.306 -1.467 -0.379 0.255 0.853 0.000
H -1.749 2.329 -2.463 -1.749 2.329 -2.463 0.000 -0.006 0.064 0.000
H -3.318 1.587 -2.787 -3.318 1.587 -2.787 0.006 0.007 -0.013 0.000
H -1.838 0.619 -2.930 -1.838 0.619 -2.930 -0.007 0.019 -0.014 0.000

Sum of the work: 0.236 eV. Energy above the relaxed shape: 0.219 eV

## CC#C[C@@H]1C(=O)OC[C@@H]1[Si](C)(C)C

29
positions, relaxed positions, forces, work
C -1.703 -0.441 3.298 -1.704 -0.472 3.426 0.936 0.150 -2.169 -0.142
C -1.724 -0.513 1.786 -1.664 -0.515 1.968 -1.015 -0.779 40.641 3.669
C -1.682 -0.486 0.785 -1.624 -0.551 0.762 1.301 1.922 -37.703 0.409
C -1.580 -0.393 -0.657 -1.556 -0.638 -0.696 -0.174 -5.364 1.839 0.619
C -2.002 -2.195 -1.044 -1.913 -2.070 -1.120 21.253 12.425 3.860 1.576
O -2.951 -2.534 -1.281 -3.001 -2.551 -1.232 -18.860 -8.729 -4.357 0.439
O -0.711 -2.621 -1.332 -0.774 -2.755 -1.367 -2.634 -6.307 -1.929 0.539
C 0.482 -1.971 -1.215 0.372 -1.912 -1.141 -9.419 5.346 11.184 1.090
C -0.190 -0.522 -1.148 -0.139 -0.482 -1.273 3.294 4.499 -2.863 0.353
Si 1.081 1.041 -0.581 0.973 0.893 -0.597 -5.197 -4.706 2.753 0.607
C 2.279 1.091 -1.754 2.339 1.146 -1.848 5.739 2.910 -7.032 0.583
C -0.035 2.419 -0.473 -0.055 2.440 -0.442 0.290 1.125 5.503 0.094
C 1.753 0.509 1.094 1.739 0.435 1.043 0.081 -3.674 -4.437 0.249
H -2.311 0.240 3.767 -2.254 0.399 3.774 -1.648 2.483 0.108 0.151
H -0.818 -0.359 3.879 -0.695 -0.424 3.835 1.897 0.728 -0.753 0.110
H -2.018 -1.237 3.836 -2.187 -1.363 3.820 -1.591 -3.641 0.533 0.360
H -2.447 0.030 -1.114 -2.276 0.046 -1.143 0.262 0.830 -0.742 0.040
H 0.683 -2.075 -0.109 0.752 -2.124 -0.140 1.433 -0.612 -1.299 0.085
H 1.119 -2.133 -1.862 1.122 -2.179 -1.880 5.915 -1.621 -6.312 0.103
H -0.302 -0.284 -2.230 -0.263 -0.281 -2.343 0.232 0.096 0.156 -0.004
H 2.961 0.280 -1.935 2.938 0.243 -1.971 -0.130 -1.129 0.455 0.014
H 3.101 1.865 -1.553 3.011 1.944 -1.527 -1.117 -0.475 0.248 0.035
H 2.140 1.402 -2.964 1.941 1.420 -2.826 -0.588 -0.717 3.266 0.277
H -0.803 2.250 0.426 -0.855 2.308 0.288 1.593 0.215 -1.998 0.103
H -0.542 2.662 -1.307 -0.509 2.708 -1.398 -1.670 0.948 -2.838 0.123
H 0.614 3.263 -0.116 0.559 3.283 -0.121 -0.779 -0.178 -0.455 0.021
H 2.288 1.289 1.335 2.418 1.228 1.362 3.888 3.882 1.421 0.154
H 2.407 -0.424 0.835 2.321 -0.485 0.974 -1.299 1.561 1.247 0.095
H 1.050 0.517 1.837 0.982 0.302 1.814 -1.996 -1.187 1.671 0.176

Sum of the work: 11.925 eV. Energy above the relaxed shape: 11.344 eV